Conformers, calculated (isolated molecules, atoms numbered as in the SMILES, hydrogens last, from a machine-learned potential, ±0.1 kcal/mol)

COCOC(=O)NC[N+](=O)[O-]

| conformer | shape | ΔE (kcal/mol) |
| --- | --- | --- |
| 1 | C1-O2-C3-O4 -75°; O2-C3-O4-C5 102°; C3-O4-C5-O6 0°; O4-C5-N7-C8 -167°; C5-N7-C8-N9 77° | 0.00 |
| 2 | C1-O2-C3-O4 -72°; O2-C3-O4-C5 177°; C3-O4-C5-O6 0°; O4-C5-N7-C8 166°; C5-N7-C8-N9 -77° | 0.87 |
| 3 | C1-O2-C3-O4 -71°; O2-C3-O4-C5 179°; C3-O4-C5-O6 -1°; O4-C5-N7-C8 -167°; C5-N7-C8-N9 75° | 1.10 |
| 4 | C1-O2-C3-O4 76°; O2-C3-O4-C5 -102°; C3-O4-C5-O6 0°; O4-C5-N7-C8 14°; C5-N7-C8-N9 71° | 1.29 |
| 5 | C1-O2-C3-O4 71°; O2-C3-O4-C5 -170°; C3-O4-C5-O6 -4°; O4-C5-N7-C8 -15°; C5-N7-C8-N9 -65° | 1.61 |

COCOC(=O)NCc1ccccc1

| conformer | shape | ΔE (kcal/mol) |
| --- | --- | --- |
| 1 | C1-O2-C3-O4 -73°; O2-C3-O4-C5 101°; C3-O4-C5-O6 5°; O4-C5-N7-C8 171°; C5-N7-C8-C9 -90° | 0.00 |
| 2 | C1-O2-C3-O4 -68°; O2-C3-O4-C5 -85°; C3-O4-C5-O6 -7°; O4-C5-N7-C8 169°; C5-N7-C8-C9 -89° | 0.62 |
| 3 | C1-O2-C3-O4 70°; O2-C3-O4-C5 -178°; C3-O4-C5-O6 -1°; O4-C5-N7-C8 169°; C5-N7-C8-C9 -87° | 1.48 |
| 4 | C1-O2-C3-O4 71°; O2-C3-O4-C5 -179°; C3-O4-C5-O6 0°; O4-C5-N7-C8 -170°; C5-N7-C8-C9 87° | 1.50 |
| 5 | C1-O2-C3-O4 72°; O2-C3-O4-C5 -176°; C3-O4-C5-O6 1°; O4-C5-N7-C8 -172°; C5-N7-C8-C9 97° | 1.60 |